Bonds broken and formed (computed, gas phase, 298.15 K, bond dissociation enthalpies in kJ/mol, ±2 kJ/mol):

CC(=O)NCC(=O)N(C)CCO + ammonia (N) -> methylamine (CN) + CN(CCO)C(=O)CNC=O: ΔH 80.9 kJ/mol
  broken: C-C in CC(=O)NCC(=O)N(C)CCO 378.3, N-H in ammonia (N) 448.6
  formed: C-N in methylamine (CN) 352.4, C-H in CN(CCO)C(=O)CNC=O 393.6

CN(C)c1nc(Cl)cs1 + ammonia (N) -> CN(C)c1nc(N)cs1 + hydrogen chloride (Cl): ΔH -21.8 kJ/mol
  broken: C-Cl in CN(C)c1nc(Cl)cs1 406.4, N-H in ammonia (N) 448.6
  formed: C-N in CN(C)c1nc(N)cs1 445.7, Cl-H in hydrogen chloride (Cl) 431.1